Tautomers (calculated, isolated molecules, 298.15 K, machine-learned potential, ±0.7 kcal/mol):

tautomer A: tautomer B; ΔH (A to B) (kcal/mol); ΔG (A to B) (kcal/mol)
C=C(O)Oc1cccc2ccc(C#N)cc12: CC(=O)Oc1cccc2ccc(C#N)cc12; -24.3; -24.9
C=C(O)Oc1cccc2ccc(C(F)(F)F)cc12: CC(=O)Oc1cccc2ccc(C(F)(F)F)cc12; -24.3; -24.8
C=C(O)Oc1cccc2ccc(C)cc12: CC(=O)Oc1cccc2ccc(C)cc12; -23.9; -24.4
C=C(O)Oc1cccc2ccc(C3CC3)cc12: CC(=O)Oc1cccc2ccc(C3CC3)cc12; -24.3; -24.7
C=C(O)Oc1cccc2ccc(C=O)cc12: CC(=O)Oc1cccc2ccc(C=O)cc12; -24.0; -24.6
C=C(O)Oc1cccc2ccc(CN)cc12: CC(=O)Oc1cccc2ccc(CN)cc12; -23.9; -24.5
C=C(O)Oc1cccc2ccc(CO)cc12: CC(=O)Oc1cccc2ccc(CO)cc12; -24.1; -24.6
C=C(O)Oc1cccc2ccc(F)cc12: CC(=O)Oc1cccc2ccc(F)cc12; -24.0; -24.6
C=C(O)Oc1cccc2ccc(N(C)C)cc12: CC(=O)Oc1cccc2ccc(N(C)C)cc12; -23.9; -24.3
C=C(O)Oc1cccc2ccc(S(C)(=O)=O)cc12: CC(=O)Oc1cccc2ccc(S(C)(=O)=O)cc12; -24.7; -25.2
C=C(O)c1ccc2cccc(Br)c2c1: CC(=O)c1ccc2cccc(Br)c2c1; -12.8; -13.1
C=C(O)c1ccc2cccc(C#N)c2c1: CC(=O)c1ccc2cccc(C#N)c2c1; -12.4; -12.8